# Reaction enthalpies from bond strengths, computed (isolated molecules, 298.15 K, bond dissociation enthalpies in kcal/mol, ±0.5 kcal/mol)

NCc1cncc(S)c1 + ammonia, N -> NCN + 3-mercaptopyridine, Sc1cccnc1; broken C-C in NCc1cncc(S)c1 96.2, N-H in ammonia, N 107.2; formed C-N in NCN 81.9, C-H in 3-mercaptopyridine, Sc1cccnc1 113.1; ΔH 203.4 - 195.0 = 8.4 kcal/mol